**Electron affinities of radicals (computed, gas phase, 298.15 K, ±0.4 kcal/mol)**

{"radical": "CC(C)CB[S]", "anion": "CC(C)CB[S-]", "electron_affinity_kcal_per_mol": 58.5}
{"radical": "CC(C)B[CH]C(N)=O", "anion": "CC(C)B[CH-]C(N)=O", "electron_affinity_kcal_per_mol": 65.3}